Conformers of C=C(/C=C\N)c1ccc([N+](=O)[O-])cc1, computed (isolated molecules, atoms numbered as in the SMILES, hydrogens last, ±0.4 kJ/mol)

conformer: shape | relative energy (kJ/mol)
1: C1-C2-C3-C4 -35°; C3-C4-N5-H19 -19°; C1-C2-C6-C7 -36°; C8-C9-N10-O11 0° | 0.0
2: C1-C2-C3-C4 154°; C3-C4-N5-H19 -157°; C1-C2-C6-C7 133°; C8-C9-N10-O11 -3° | 2.4
3: C1-C2-C3-C4 45°; C3-C4-N5-H19 -17°; C1-C2-C6-C7 35°; C8-C9-N10-O11 -1° | 5.8
4: C1-C2-C3-C4 30°; C3-C4-N5-H19 155°; C1-C2-C6-C7 -45°; C8-C9-N10-O11 179° | 5.9